Calculated reaction enthalpies from bond strengths (gas phase, 298.15 K, bond dissociation enthalpies in kJ/mol, machine-learned potential, ±2 kJ/mol)

CC(C)c1cscc1Br + S → CS + CCc1cscc1Br
Broken: C-C in CC(C)c1cscc1Br 318.5, S-H in S 380.5
Formed: C-S in CS 311.1, C-H in CCc1cscc1Br 367.6
ΔH = 699.0 - 678.7 = 20.3 kJ/mol

CC(C)c1cscc1C#N + BrBr → CBr + CC(Br)c1cscc1C#N
Broken: C-C in CC(C)c1cscc1C#N 321.9, Br-Br in BrBr 192.5
Formed: C-Br in CBr 293.5, C-Br in CC(Br)c1cscc1C#N 241.2
ΔH = 514.4 - 534.7 = -20.3 kJ/mol

CC(C)c1cscc1C(N)=O + S → NS + CC(C)c1cscc1C=O
Broken: N-C in CC(C)c1cscc1C(N)=O 405.3, S-H in S 380.5
Formed: N-S in NS 278.6, C-H in CC(C)c1cscc1C=O 377.4
ΔH = 785.8 - 656.0 = 129.8 kJ/mol

CC(C)c1cscc1Cc1ccccc1 + CCl → C + CC(C)c1c(Cc2ccccc2)csc1Cl
Broken: H-C in CC(C)c1cscc1Cc1ccccc1 489.1, C-Cl in CCl 349.7
Formed: H-C in C 438.0, C-Cl in CC(C)c1c(Cc2ccccc2)csc1Cl 406.0
ΔH = 838.8 - 844.0 = -5.2 kJ/mol

CC(C)c1cscc1Cl + [H][H] → Clc1ccsc1 + CCC
Broken: C-C in CC(C)c1cscc1Cl 440.8, H-H in [H][H] 435.4
Formed: C-H in Clc1ccsc1 489.9, C-H in CCC 411.8
ΔH = 876.2 - 901.7 = -25.5 kJ/mol

CCc1ccsc1 + N → CN + Cc1ccsc1
Broken: C-C in CCc1ccsc1 325.6, N-H in N 448.6
Formed: C-N in CN 352.4, C-H in Cc1ccsc1 376.9
ΔH = 774.2 - 729.3 = 44.9 kJ/mol